**Acidities (calculated, isolated molecules, 298.15 K, ±0.5 kcal/mol)**

**CC(=O)C1CCC1=O**

| ion formed | atom | deprotonation enthalpy (kcal/mol) |
| --- | --- | --- |
| CC(=O)[C-]1CCC1=O | C | 339.1 |
| CC(=O)C1C[CH-]C1=O | C | 355.9 |
| [CH2-]C(=O)C1CCC1=O | C | 359.7 |

**CC(=O)NC1CCC1=O**

| ion formed | atom | deprotonation enthalpy (kcal/mol) |
| --- | --- | --- |
| CC(=O)[N-]C1CCC1=O | N | 351.0 |
| CC(=O)N[C-]1CCC1=O | C | 351.4 |
| CC(=O)NC1C[CH-]C1=O | C | 355.3 |
| [CH2-]C(=O)NC1CCC1=O | C | 368.6 |

**CC(C)C1CCC1=O**

| ion formed | atom | deprotonation enthalpy (kcal/mol) |
| --- | --- | --- |
| CC(C)C1C[CH-]C1=O | C | 364.2 |
| CC(C)[C-]1CCC1=O | C | 365.0 |

**CC1CCC1=O**

| ion formed | atom | deprotonation enthalpy (kcal/mol) |
| --- | --- | --- |
| CC1C[CH-]C1=O | C | 365.9 |
| C[C-]1CCC1=O | C | 366.0 |

**CCC1CCC1=O**

| ion formed | atom | deprotonation enthalpy (kcal/mol) |
| --- | --- | --- |
| CC[C-]1CCC1=O | C | 365.3 |
| CCC1C[CH-]C1=O | C | 365.3 |

**CN(C)C1CCC1=O**

| ion formed | atom | deprotonation enthalpy (kcal/mol) |
| --- | --- | --- |
| CN(C)C1C[CH-]C1=O | C | 362.2 |
| CN(C)[C-]1CCC1=O | C | 363.8 |

**CP(C)C1CCC1=O**

| ion formed | atom | deprotonation enthalpy (kcal/mol) |
| --- | --- | --- |
| CP(C)[C-]1CCC1=O | C | 355.4 |
| CP(C)C1C[CH-]C1=O | C | 359.7 |

**C[Si](C)(C)C1CCC1=O**

| ion formed | atom | deprotonation enthalpy (kcal/mol) |
| --- | --- | --- |
| C[Si](C)(C)[C-]1CCC1=O | C | 357.9 |
| C[Si](C)(C)C1C[CH-]C1=O | C | 363.6 |